Reaction enthalpies from bond strengths (calculated, isolated molecules, 298.15 K, bond dissociation enthalpies in kJ/mol, ±1.9 kJ/mol)

C=COCCF + [H][H] -> CF + C=COC: ΔH -26 kJ/mol
  broken: C-C in C=COCCF 374, H-H in [H][H] 435
  formed: C-H in CF 423, C-H in C=COC 412

CCCOP(=O)(O)O + Br -> O=P(O)(O)OCCBr + C: ΔH 12 kJ/mol
  broken: C-C in CCCOP(=O)(O)O 381, Br-H in Br 365
  formed: C-Br in O=P(O)(O)OCCBr 296, C-H in C 438

O=C(Br)CCl + Br -> O=C(Br)CBr + Cl: ΔH -5 kJ/mol
  broken: C-Cl in O=C(Br)CCl 316, Br-H in Br 365
  formed: C-Br in O=C(Br)CBr 255, Cl-H in Cl 431

FC(CCl)C(F)(F)F + [H][H] -> F + FC(F)(F)CCCl: ΔH -104 kJ/mol
  broken: F-C in FC(CCl)C(F)(F)F 461, H-H in [H][H] 435
  formed: F-H in F 570, C-H in FC(F)(F)CCCl 430

C=CN1CCC(C#N)C1 + [H][H] -> C=CN1CCCC1 + C#N: ΔH -10 kJ/mol
  broken: C-C in C=CN1CCC(C#N)C1 491, H-H in [H][H] 435
  formed: C-H in C=CN1CCCC1 408, C-H in C#N 528